Calculated acidities (gas phase, 298.15 K, ±1.9 kJ/mol)

COCSCNC(C)=O

ion formed	atom	deprotonation enthalpy (kJ/mol)
COCSC[N-]C(C)=O	N	1468.9
[CH2-]C(=O)NCSCOC	C	1552.9

C1CC2CNC2CS1

ion formed	atom	deprotonation enthalpy (kJ/mol)
C1CC2C[N-]C2CS1	N	1617.6

CC1SNCC1C#N

ion formed	atom	deprotonation enthalpy (kJ/mol)
CC1SNC[C-]1C#N	C	1500.3
CC1S[N-]CC1C#N	N	1518.0

CS(=O)CC(N)C#N

ion formed	atom	deprotonation enthalpy (kJ/mol)
CS(=O)C[C-](N)C#N	C	1494.7
CS(=O)[CH-]C(N)C#N	C	1503.1
[CH2-]S(=O)CC(N)C#N	C	1508.1
CS(=O)CC([NH-])C#N	N	1544.7

Cc1cc(N)[nH]n1

ion formed	atom	deprotonation enthalpy (kJ/mol)
Cc1cc([NH-])[nH]n1	N	1512.6